Spring of single atoms of C, C25, calculated

Start (Å):
C (2.19, -0.08, 0.11); C (1.66, 1.16, 0.35); C (0.60, 1.91, 0.44); C (-0.78, 1.91, 0.81); C (-1.80, 1.08, 1.01); C (-2.09, -0.20, 1.41); C (-1.62, -1.44, 1.64); C (-0.44, -2.13, 2.06); C (0.79, -1.84, 2.23); C (1.89, -1.00, 2.55); C (2.07, 0.38, 2.70); C (1.41, 1.53, 3.03); C (0.13, 2.00, 3.43); C (-1.03, 1.67, 3.60); C (-1.98, 0.69, 3.91); C (-1.95, -0.43, 4.17); C (-1.24, -1.70, 4.43); C (-0.04, -2.07, 4.83); C (1.28, -1.66, 4.95); C (1.84, -0.57, 5.44); C (2.03, 0.67, 5.61); C (1.00, 1.63, 5.87); C (-0.12, 2.10, 6.14); C (-1.39, 1.56, 6.45); C (-1.96, 0.47, 6.66)

Relaxed: C25
Energy released: 15.4 eV, ±2%

Relaxed positions (Å):
C -2.40 4.12 -11.30
C -2.20 3.74 -10.09
C -2.00 3.37 -8.86
C -1.80 3.02 -7.66
C -1.60 2.66 -6.43
C -1.40 2.32 -5.24
C -1.20 1.99 -4.00
C -1.00 1.67 -2.80
C -0.79 1.35 -1.56
C -0.59 1.05 -0.35
C -0.37 0.75 0.89
C -0.17 0.47 2.10
C 0.05 0.18 3.35
C 0.26 -0.10 4.56
C 0.47 -0.39 5.80
C 0.68 -0.68 7.01
C 0.88 -0.97 8.26
C 1.07 -1.26 9.47
C 1.26 -1.57 10.71
C 1.44 -1.88 11.93
C 1.62 -2.19 13.16
C 1.79 -2.51 14.38
C 1.97 -2.83 15.60
C 2.15 -3.16 16.83
C 2.33 -3.49 18.07


Table of single atoms of O and Si, Si18O4

Start (Å):
Si -3.52 -2.34 0.04
Si -1.81 -2.34 -0.02
Si -0.06 -2.34 -0.02
Si 1.53 -2.34 -0.09
Si 3.09 -2.34 -0.00
Si 3.46 -1.05 0.00
Si 3.51 0.58 0.13
Si 3.41 2.41 0.08
Si 1.89 2.37 -0.07
Si 0.13 2.35 -0.05
Si -1.44 2.25 -0.07
Si -3.14 2.29 0.02
Si -3.51 0.90 0.03
Si -3.55 -0.68 0.07
O -3.38 -2.35 -1.76
O -3.47 -2.26 -3.39
Si -3.49 2.28 -1.78
Si -3.50 2.37 -3.58
O 3.38 -2.45 -1.74
O 3.52 -2.34 -3.54
Si 3.47 2.32 -1.70
Si 3.48 2.25 -3.46

Relaxed: Si18O4
Energy released: 131.2 eV, ±2%


Tree of single atoms of F and Li, Li6F6

Start (Å):
F (-0.08, -0.02, -0.11); Li (0.04, 1.72, -0.04); F (-0.06, 3.45, -0.01); Li (0.05, 5.12, 0.05); F (0.04, 6.89, 0.01); Li (0.05, 8.53, 0.01); F (-3.67, 3.66, 0.10); Li (-1.95, 2.99, -0.08); F (1.84, 3.09, -0.04); Li (3.69, 3.68, -0.06); F (-2.38, 6.77, 0.09); Li (2.38, 6.76, 0.07)

Relaxed: Li6F6
Energy released: 14.8 eV, ±2%

Relaxed positions (Å):
F 1.90 1.62 -0.11
Li 0.26 1.21 -0.13
F -1.41 1.48 -0.11
Li -2.96 5.83 0.05
F 1.40 7.30 0.12
Li -0.27 7.57 0.12
F -3.32 4.18 -0.01
Li -2.64 2.63 -0.08
F 3.31 4.59 0.01
Li 2.95 2.94 -0.05
F -1.91 7.16 0.10
Li 2.63 6.14 0.07